# Conformers, calculated (gas phase, atoms numbered as in the SMILES, hydrogens last, ±0.4 kJ/mol)

## COc1c(CO)cccc1/N=N/[C@@H]1CCCCC[C@H](S)C1

| conformer | shape | ΔE (kJ/mol) |
| --- | --- | --- |
| 1 | C1-O2-C3-C4 130°; C3-C4-C5-O6 63°; C4-C5-O6-H27 -61°; C9-C10-N11-N12 18°; N11-N12-C13-C14 -101° | 0.00 |
| 2 | C1-O2-C3-C4 114°; C3-C4-C5-O6 61°; C4-C5-O6-H27 -59°; C9-C10-N11-N12 -21°; N11-N12-C13-C14 -139° | 0.32 |
| 3 | C1-O2-C3-C4 135°; C3-C4-C5-O6 62°; C4-C5-O6-H27 -61°; C9-C10-N11-N12 -25°; N11-N12-C13-C14 -140° | 0.74 |
| 4 | C1-O2-C3-C4 -107°; C3-C4-C5-O6 -174°; C4-C5-O6-H27 71°; C9-C10-N11-N12 -25°; N11-N12-C13-C14 -138° | 6.37 |
| 5 | C1-O2-C3-C4 107°; C3-C4-C5-O6 60°; C4-C5-O6-H27 -59°; C9-C10-N11-N12 124°; N11-N12-C13-C14 -124° | 9.98 |

## COC(=O)c1cn(CO)cc1[C@@H](C)c1cccc(C)n1

| conformer | shape | ΔE (kJ/mol) |
| --- | --- | --- |
| 1 | C1-O2-C3-O4 0°; O2-C3-C5-C6 0°; C6-N7-C8-O9 -78°; N7-C8-O9-H27 -62°; C10-C11-C12-C13 -34° | 0.00 |
| 2 | C1-O2-C3-O4 -1°; O2-C3-C5-C6 -4°; C6-N7-C8-O9 110°; N7-C8-O9-H27 -58°; C10-C11-C12-C13 -26° | 0.36 |
| 3 | C1-O2-C3-O4 0°; O2-C3-C5-C6 -4°; C6-N7-C8-O9 109°; N7-C8-O9-H27 -57°; C10-C11-C12-C13 -25° | 1.61 |
| 4 | C1-O2-C3-O4 -1°; O2-C3-C5-C6 -4°; C6-N7-C8-O9 -105°; N7-C8-O9-H27 59°; C10-C11-C12-C13 -11° | 3.58 |
| 5 | C1-O2-C3-O4 -1°; O2-C3-C5-C6 177°; C6-N7-C8-O9 78°; N7-C8-O9-H27 59°; C10-C11-C12-C13 -23° | 7.16 |

## C[C@@H](CCl)N(N)c1nc(NN)nnc1B(O)O[C@@H](F)N(C)C

| conformer | shape | ΔE (kJ/mol) |
| --- | --- | --- |
| 1 | C1-C2-C3-Cl4 64°; C1-C2-N5-N6 -40°; C2-N5-N6-H29 73°; C2-N5-C7-N8 -1°; N8-C9-N10-N11 -167° | 0.00 |
| 2 | C1-C2-C3-Cl4 -179°; C1-C2-N5-N6 -71°; C2-N5-N6-H29 120°; C2-N5-C7-N8 3°; N8-C9-N10-N11 17°; hydrogen bond N6-H···N20 2.20 Å | 6.08 |
| 3 | C1-C2-C3-Cl4 -179°; C1-C2-N5-N6 134°; C2-N5-N6-H29 46°; C2-N5-C7-N8 5°; N8-C9-N10-N11 167° | 20.14 |